Computed conformers (gas phase, atoms numbered as in the SMILES, hydrogens last, machine-learned potential, ±0.1 kcal/mol)

**c1nnncc1O[C@@H]1CC[C@H]2CCCNCC[C@@H]2CC1**

conformer,shape,ΔE (kcal/mol)
1,C5-C6-O7-C8 -179°; C6-O7-C8-C9 -76°,0.00
2,C5-C6-O7-C8 -180°; C6-O7-C8-C9 -158°,1.87
3,C5-C6-O7-C8 179°; C6-O7-C8-C9 -76°,1.88
4,C5-C6-O7-C8 -1°; C6-O7-C8-C9 -79°,2.20
5,C5-C6-O7-C8 -4°; C6-O7-C8-C9 -76°,2.45

**c1nnncc1O[C@@H]1CC[C@H]2CCCNCC[C@H]2CC1**

conformer,shape,ΔE (kcal/mol)
1,C5-C6-O7-C8 -179°; C6-O7-C8-C9 -157°,0.00
2,C5-C6-O7-C8 179°; C6-O7-C8-C9 -77°,2.10
3,C5-C6-O7-C8 -2°; C6-O7-C8-C9 -78°,2.44
4,C5-C6-O7-C8 -177°; C6-O7-C8-C9 -160°,2.48
5,C5-C6-O7-C8 0°; C6-O7-C8-C9 -163°,2.69